Reaction thermochemistry, computed (isolated molecules, 298.15 K, machine-learned potential, ±0.6 kcal/mol):

| reaction | heat of reaction (kcal/mol) | ΔG (kcal/mol) |
| --- | --- | --- |
| CSCN(C)C(=O)CCl + C → CCl + CSCN(C)C(C)=O | 0.8 | -1.2 |
| CSCN(C)C(=O)CCl + O → CSCN(C)C(=O)CO + Cl | 0.8 | 1.2 |
| CSCN(C)C(=O)CCl + OO → CN(CS(C)=O)C(=O)CCl + O | -51.4 | -49.8 |
| CSCN(C)C(=O)CCl + C → CCCl + CSCN(C)C=O | 2.5 | 0.2 |
| CSCN(C)C(=O)CCl + ClCl → CSCN(C)C(=O)C(Cl)Cl + Cl | -24.4 | -23.8 |
| CSCN(C)C(=O)CCl + O → CNCSC + O=C(O)CCl | 7.8 | 5.6 |
| CSCN(C)C(=O)CCl + ClCl → CN(CSCCl)C(=O)CCl + Cl | -27.8 | -26.9 |
| OCc1cc(F)nc(S)n1 → O=Cc1cc(F)nc(S)n1 + [H][H] | 19.8 | 11.2 |
| OCc1cc(F)nc(S)n1 + ClCl → OC(Cl)c1cc(F)nc(S)n1 + Cl | -32.0 | -31.0 |
| OCc1cc(F)nc(S)n1 + ClCl → OCc1nc(S)nc(F)c1Cl + Cl | -25.2 | -24.6 |
| OCc1cc(F)nc(S)n1 + O[N+](=O)[O-] → O=[N+]([O-])c1c(F)nc(S)nc1CO + O | -19.0 | -17.3 |